## Computed geometry (gas phase, Å, at the energy minimum)

25
C10H10NO2PS
H 2.337 -0.618 3.331
C -0.698 -0.413 3.540
C -1.317 0.813 0.787
O -0.573 0.932 -4.442
C 1.260 -1.408 -2.559
H 2.532 -0.411 1.591
C -0.287 0.151 -1.719
H -1.593 1.678 -2.501
N 0.220 0.024 -4.228
H -2.507 2.247 -0.279
C -1.757 1.474 -0.370
C 0.397 -0.403 -2.857
P 0.277 -1.127 2.165
C 0.132 -0.510 -0.549
S 1.301 -1.754 -0.888
C -1.254 1.165 -1.617
H -1.744 -0.700 3.451
C 1.862 -0.229 2.431
H -0.620 0.673 3.592
H -0.313 -0.834 4.468
H 1.706 0.844 2.538
C -0.355 -0.186 0.730
H -1.742 1.095 1.739
H 1.862 -1.954 -3.265
O 0.873 -0.548 -5.090
SMILES: CP(C)c1cccc2c([N+](=O)[O-])csc12